**Computed geometry and vibrations (isolated molecules, Å, at the energy minimum)**

O=C(Nc1ccc2ccccc2c1)N[C@]12CCCC[C@@H]1CCC2, C20H24N2O

47
O=C(Nc1ccc2ccccc2c1)N[C@]12CCCC[C@@H]1CCC2 C20H24N2O
C -1.513 2.239 -0.685
H 0.384 0.215 -0.160
C 2.188 2.111 1.590
C -0.365 2.554 0.274
H -1.139 -5.653 1.653
C -1.269 -2.754 -0.155
H 2.664 -1.596 -1.935
C 0.894 2.248 -0.548
H 2.067 3.825 0.281
H -3.091 -1.674 -0.573
N 0.937 0.798 -0.761
H 0.979 1.877 3.367
H 1.112 -4.977 0.867
H -1.480 3.390 -2.560
C -0.420 -1.864 -0.858
H 2.559 -3.372 -0.305
H 0.835 3.445 2.595
C 0.545 2.927 -1.872
H 3.053 2.496 2.131
H 3.028 2.500 -0.376
C -3.474 -3.422 0.592
C -2.920 -4.555 1.229
H -2.405 2.818 -0.449
H -3.566 -5.239 1.760
C -0.716 -3.895 0.478
H 2.338 1.033 1.492
C -0.941 2.569 -2.089
H -4.540 -3.250 0.642
N 1.814 -1.203 -1.567
H -0.370 0.828 1.587
H 0.669 4.004 -1.747
H -1.031 1.708 -2.749
C 0.915 2.372 2.397
H -0.860 -1.030 -1.390
H -1.791 1.185 -0.614
O 2.757 0.770 -2.137
H -0.341 3.640 0.419
C 0.683 -4.106 0.390
C 2.132 2.736 0.195
C 1.489 -3.217 -0.266
H 1.192 2.602 -2.682
C 1.882 0.187 -1.518
C 0.940 -2.069 -0.895
H -1.239 2.206 2.213
C -1.570 -4.786 1.170
C -0.346 1.921 1.655
C -2.669 -2.543 -0.085

Frequencies (harmonic, cm-1): 9, 22, 35, 60, 89, 102, 125, 153, 184, 186, 202, 241, 250, 305, 316, 329, 356, 367, 402, 403, 432, 450, 460, 472, 484, 494, 517, 523, 534, 576, 607, 621, 636, 652, 675, 755, 764, 770, 776, 783, 789, 802, 828, 839, 857, 864, 872, 897, 911, 916, 934, 941, 952, 967, 976, 980, 997, 1001, 1021, 1028, 1039, 1069, 1075, 1081, 1106, 1121, 1137, 1148, 1160, 1166, 1173, 1179, 1207, 1213, 1234, 1238, 1246, 1263, 1268, 1287, 1290, 1290, 1297, 1329, 1334, 1339, 1355, 1372, 1375, 1378, 1383, 1387, 1397, 1407, 1422, 1450, 1488, 1491, 1492, 1493, 1497, 1503, 1507, 1512, 1520, 1555, 1560, 1623, 1648, 1680, 1754, 3002, 3012, 3019, 3027, 3032, 3038, 3051, 3066, 3066, 3076, 3082, 3089, 3109, 3111, 3136, 3173, 3175, 3178, 3182, 3192, 3194, 3207, 3628, 3630
Zero-point energy: 11.065 eV
Entropy at 298.15 K (vibrations below 60 cm^-1 counted as 60): 588.8 J/(mol K)
Rotational constants (GHz): 0.432, 0.169, 0.153

CC(=O)NCC(=O)/C=C(/C)O, C7H11NO3

22
CC(=O)NCC(=O)/C=C(/C)O C7H11NO3
C -0.660 -2.441 -1.929
H 2.090 3.458 2.794
C 0.029 0.352 0.390
C 1.468 3.562 1.906
H 1.220 -0.660 -1.061
O -0.719 -0.082 1.278
N -0.651 -1.580 -0.883
O 0.019 -2.247 -2.924
O -0.046 1.947 2.704
H -2.337 -3.582 -2.548
C 0.169 -0.405 -0.907
H -0.980 -4.538 -1.972
H 1.424 1.895 -0.271
C 0.788 1.564 0.535
H -0.494 1.105 2.444
H -1.192 -1.740 -0.051
H 0.766 4.374 2.091
H -2.030 -3.706 -0.806
H 2.090 3.808 1.052
H -0.106 0.255 -1.735
C 0.715 2.300 1.679
C -1.563 -3.640 -1.786

Frequencies (harmonic, cm-1): 24, 47, 52, 89, 107, 143, 178, 190, 209, 254, 348, 395, 461, 478, 527, 543, 629, 630, 644, 734, 787, 925, 926, 953, 999, 1004, 1013, 1035, 1062, 1066, 1144, 1193, 1238, 1245, 1274, 1373, 1401, 1408, 1427, 1468, 1481, 1481, 1487, 1496, 1505, 1549, 1655, 1694, 1742, 3034, 3055, 3059, 3062, 3126, 3143, 3150, 3162, 3222, 3284, 3631
Zero-point energy: 4.875 eV
Entropy at 298.15 K (vibrations below 60 cm^-1 counted as 60): 464.4 J/(mol K)
Rotational constants (GHz): 3.706, 0.408, 0.370

CC(C)(C)c1ccc2cccc(C=O)c2c1, C15H16O

32
CC(C)(C)c1ccc2cccc(C=O)c2c1 C15H16O
H -0.623 -4.341 2.255
H -1.332 0.379 -2.680
H 0.496 2.740 -3.201
C -0.125 -3.395 2.077
H -1.313 -0.662 -0.711
H 2.503 -1.570 3.183
C -0.624 -2.556 1.103
H 2.670 0.530 1.965
C 1.798 0.275 1.376
H 0.233 3.570 -0.228
C -1.817 -3.059 0.392
C 1.630 -1.854 2.608
C 1.332 1.134 0.420
C 0.011 -1.299 0.845
H -2.141 -4.055 0.749
C -0.631 3.141 -0.734
H 1.094 1.098 -2.929
C 0.190 0.817 -0.360
H -1.831 2.057 -2.886
H -2.364 1.150 -1.471
H 1.727 2.441 -1.974
C -1.527 1.312 -2.151
C 1.006 -3.051 2.840
C 1.153 -0.962 1.617
H -1.423 3.006 0.002
O -2.434 -2.507 -0.493
C 0.829 2.034 -2.438
C -0.446 -0.384 -0.138
H 1.846 2.072 0.260
C -0.288 1.809 -1.412
H 1.374 -3.728 3.597
H -0.973 3.860 -1.480

Frequencies (harmonic, cm-1): 40, 57, 104, 135, 158, 187, 231, 234, 266, 270, 276, 332, 335, 350, 381, 399, 426, 447, 476, 516, 522, 532, 559, 653, 668, 686, 738, 765, 805, 821, 849, 895, 915, 932, 942, 948, 956, 962, 984, 995, 1018, 1048, 1053, 1074, 1090, 1135, 1173, 1190, 1235, 1240, 1244, 1253, 1305, 1310, 1362, 1396, 1399, 1410, 1414, 1430, 1443, 1476, 1488, 1490, 1492, 1497, 1509, 1513, 1526, 1545, 1621, 1638, 1671, 1745, 2918, 3029, 3030, 3035, 3105, 3106, 3112, 3112, 3115, 3116, 3170, 3172, 3178, 3192, 3207, 3262
Zero-point energy: 7.318 eV
Entropy at 298.15 K (vibrations below 60 cm^-1 counted as 60): 491.2 J/(mol K)
Rotational constants (GHz): 0.908, 0.385, 0.287

CS[C@H]1CC[C@H]2CS[C@H](S(C)(=O)=O)C[C@H]2NC1, C11H21NO2S3

38
CS[C@H]1CC[C@H]2CS[C@H](S(C)(=O)=O)C[C@H]2NC1 C11H21NO2S3
S -3.152 1.867 -0.257
H 2.495 -0.970 0.372
C -1.953 1.958 1.109
H -0.535 0.876 -0.956
C 4.396 -0.829 -2.210
S 0.100 -1.672 -1.647
C 0.754 0.293 0.533
C 1.659 -0.751 -1.600
S 2.950 -1.850 -2.201
H 4.641 -0.525 -1.196
N 0.078 1.304 -0.272
H 0.973 -2.708 0.308
H 1.111 0.815 1.423
H 1.577 0.047 -2.338
O 2.655 -2.188 -3.561
H -2.266 2.785 1.751
H 0.058 2.681 1.266
C -0.092 -0.919 1.016
C -0.613 2.342 0.473
H 2.683 0.641 -0.333
H -4.499 0.247 0.939
H -1.126 0.849 2.737
H -0.779 -2.813 0.205
H 0.310 -1.205 1.994
O 3.148 -2.884 -1.225
H -2.029 -1.442 1.710
H -2.827 0.573 2.485
H -2.048 -0.547 0.205
C -1.879 0.688 1.958
H -4.868 1.920 1.436
C 0.069 -2.137 0.100
H 5.186 -1.455 -2.618
H -0.774 3.194 -0.190
C -4.620 1.273 0.596
C 1.995 -0.196 -0.215
C -1.573 -0.597 1.189
H 4.225 0.027 -2.857
H -5.431 1.308 -0.126

Frequencies (harmonic, cm-1): 35, 44, 59, 72, 90, 119, 162, 177, 187, 200, 209, 237, 251, 268, 288, 296, 326, 346, 367, 374, 381, 423, 467, 495, 504, 526, 559, 594, 662, 670, 713, 738, 749, 760, 766, 788, 839, 847, 876, 889, 954, 958, 968, 972, 980, 985, 989, 1004, 1041, 1069, 1079, 1106, 1113, 1144, 1158, 1176, 1191, 1206, 1217, 1227, 1244, 1257, 1283, 1298, 1304, 1324, 1332, 1340, 1348, 1355, 1360, 1372, 1381, 1385, 1393, 1401, 1407, 1462, 1465, 1476, 1477, 1485, 1488, 1496, 1500, 1502, 1507, 3000, 3011, 3022, 3024, 3033, 3040, 3042, 3053, 3061, 3065, 3068, 3074, 3078, 3089, 3105, 3120, 3126, 3143, 3164, 3177, 3514
Zero-point energy: 8.774 eV
Entropy at 298.15 K (vibrations below 60 cm^-1 counted as 60): 566.5 J/(mol K)
Rotational constants (GHz): 0.855, 0.179, 0.176

CS[C@H]1CC[C@H]2CS[C@@H](S(C)(=O)=O)C[C@H]2NC1, C11H21NO2S3

38
CS[C@H]1CC[C@H]2CS[C@@H](S(C)(=O)=O)C[C@H]2NC1 C11H21NO2S3
S 1.947 2.164 2.643
C 1.630 1.672 0.948
H -0.079 2.592 -2.118
H -1.666 0.416 0.069
S -2.682 -2.358 0.244
H 3.589 3.691 1.917
C -2.258 -4.095 0.461
C 0.838 -0.312 -0.439
N 0.343 -1.670 -0.236
C -2.257 -0.587 -1.758
H -2.569 -4.676 -0.406
C 2.676 3.765 2.502
H 0.079 0.310 1.487
H -3.334 -0.462 -1.632
O 0.694 2.297 3.323
C -1.521 0.523 -1.008
O 2.947 1.265 3.145
H -0.238 -3.383 -1.251
C -0.380 -2.303 -1.325
H -2.347 -2.700 -2.081
H 1.827 -0.378 -0.912
H -1.978 1.477 -1.277
S 0.537 2.859 0.132
C 0.530 1.984 -1.449
C -0.031 0.566 -1.358
H -2.052 -0.476 -2.827
H 0.076 0.163 -2.372
H 2.902 4.063 3.523
H 0.063 -2.008 -2.279
C -1.890 -2.017 -1.360
H 1.698 -0.397 1.512
C 1.035 0.272 0.960
H -1.193 -4.231 0.637
H 1.966 4.451 2.049
H -2.806 -4.441 1.333
H -0.252 -1.689 0.585
H 1.548 1.972 -1.843
H 2.608 1.680 0.460

Frequencies (harmonic, cm-1): 31, 37, 51, 68, 107, 119, 150, 177, 185, 187, 203, 217, 246, 260, 279, 294, 318, 343, 356, 367, 373, 410, 451, 466, 516, 540, 570, 588, 626, 702, 714, 732, 750, 771, 773, 803, 831, 840, 846, 910, 953, 959, 974, 977, 981, 988, 999, 1025, 1041, 1066, 1087, 1108, 1119, 1155, 1164, 1180, 1181, 1199, 1202, 1232, 1250, 1266, 1280, 1291, 1301, 1330, 1342, 1348, 1354, 1358, 1361, 1370, 1380, 1388, 1398, 1401, 1421, 1458, 1461, 1465, 1476, 1487, 1490, 1492, 1497, 1511, 1541, 2975, 3001, 3016, 3028, 3036, 3039, 3041, 3041, 3043, 3047, 3062, 3072, 3074, 3085, 3099, 3100, 3129, 3146, 3167, 3180, 3485
Zero-point energy: 8.764 eV
Entropy at 298.15 K (vibrations below 60 cm^-1 counted as 60): 570.2 J/(mol K)
Rotational constants (GHz): 0.671, 0.193, 0.172

CS[C@H]1CC[C@@H]2CS[C@H](S(C)(=O)=O)C[C@H]2NC1, C11H21NO2S3

38
CS[C@H]1CC[C@@H]2CS[C@H](S(C)(=O)=O)C[C@H]2NC1 C11H21NO2S3
H -3.765 0.270 -4.968
S -2.952 -0.753 -3.009
H -1.966 0.196 1.243
C -2.653 0.037 -1.400
S 2.110 -1.616 2.100
H 2.346 0.538 -0.946
C 0.438 0.053 -0.111
C 2.763 -0.419 0.929
H -2.087 -1.977 -0.881
H -1.467 1.621 -0.563
H 2.003 -1.191 -0.895
H -0.117 -1.859 2.729
C -3.499 0.655 -3.987
H -2.116 -1.493 1.661
N -0.138 0.301 -1.424
O 1.873 1.680 2.289
H 0.363 0.996 0.438
H -1.504 1.602 -2.307
H 5.139 0.418 2.527
O 3.741 1.992 0.685
C 0.378 -1.100 2.123
C -0.251 -1.029 0.735
H 3.758 -0.776 0.655
H -2.713 1.397 -4.104
H -3.533 0.646 -1.173
H 3.786 0.176 3.687
S 3.079 1.193 1.677
H -4.378 1.114 -3.538
C -1.433 0.957 -1.429
H 0.299 -0.141 2.635
H 4.459 1.811 3.410
H -0.150 -0.531 -2.003
H -0.094 -1.997 0.242
C 1.919 -0.257 -0.334
C -2.551 -1.115 -0.393
C -1.761 -0.816 0.881
H -3.565 -1.427 -0.141
C 4.239 0.844 2.963

Frequencies (harmonic, cm-1): 32, 49, 52, 60, 86, 153, 165, 174, 183, 190, 214, 219, 234, 255, 279, 287, 310, 332, 345, 362, 374, 408, 434, 464, 484, 507, 534, 599, 616, 678, 701, 726, 736, 748, 762, 789, 806, 849, 886, 915, 952, 970, 974, 978, 980, 992, 1011, 1040, 1055, 1077, 1100, 1115, 1119, 1140, 1167, 1180, 1194, 1198, 1206, 1227, 1250, 1262, 1275, 1282, 1305, 1335, 1337, 1346, 1347, 1355, 1362, 1365, 1375, 1387, 1402, 1409, 1417, 1456, 1468, 1470, 1475, 1481, 1491, 1492, 1494, 1499, 1508, 2995, 3018, 3024, 3025, 3033, 3038, 3044, 3050, 3055, 3064, 3064, 3071, 3074, 3084, 3105, 3114, 3132, 3144, 3167, 3186, 3508
Zero-point energy: 8.760 eV
Entropy at 298.15 K (vibrations below 60 cm^-1 counted as 60): 572.8 J/(mol K)
Rotational constants (GHz): 0.810, 0.172, 0.157